## Vibrations, computed (isolated molecules, harmonic)

### C#Cc1nc2c(o1)N[C@@H](/C=N/O)[C@@H]1S[C@@H]([P@@](C)CC=O)C[C@@H]21, C14H16N3O3PS

Harmonic vibrations (cm^-1): 24, 33, 45, 54, 76, 83, 89, 112, 121, 150, 159, 180, 188, 195, 213, 218, 236, 268, 290, 308, 318, 344, 350, 353, 363, 400, 429, 458, 488, 494, 495, 534, 594, 601, 612, 614, 637, 663, 689, 690, 709, 718, 720, 761, 817, 847, 872, 885, 892, 902, 930, 939, 960, 963, 976, 1010, 1028, 1057, 1061, 1086, 1121, 1153, 1160, 1187, 1192, 1194, 1206, 1234, 1243, 1260, 1279, 1285, 1289, 1311, 1324, 1337, 1353, 1384, 1393, 1418, 1435, 1444, 1451, 1470, 1478, 1496, 1505, 1554, 1679, 1710, 1764, 2180, 2940, 3002, 3017, 3027, 3030, 3049, 3052, 3069, 3105, 3118, 3122, 3128, 3136, 3462, 3537, 3840
Zero-point energy: 7.837 eV
Entropy at 298.15 K (vibrations below 60 cm^-1 counted as 60): 646.2 J/(mol K)
Rotational constants (GHz): 0.302, 0.174, 0.132

### C#Cc1nc2c(o1)N[C@@H](/C=N/O)[C@@H]1S[C@@H]([P@@](C)CC=O)C[C@H]21, C14H16N3O3PS

Harmonic vibrations (cm^-1): 24, 28, 38, 54, 72, 83, 98, 116, 118, 126, 129, 158, 185, 197, 210, 225, 248, 256, 281, 292, 307, 334, 360, 371, 407, 416, 446, 482, 499, 512, 551, 583, 591, 630, 631, 639, 648, 670, 692, 699, 714, 729, 744, 760, 807, 829, 869, 882, 890, 914, 920, 933, 969, 978, 985, 990, 993, 1012, 1038, 1078, 1101, 1124, 1156, 1179, 1186, 1195, 1200, 1213, 1246, 1261, 1273, 1280, 1304, 1309, 1318, 1332, 1340, 1359, 1369, 1420, 1429, 1440, 1449, 1469, 1472, 1483, 1491, 1557, 1700, 1703, 1758, 2185, 2926, 3035, 3039, 3045, 3052, 3057, 3075, 3104, 3107, 3124, 3126, 3128, 3135, 3462, 3525, 3843
Zero-point energy: 7.844 eV
Entropy at 298.15 K (vibrations below 60 cm^-1 counted as 60): 646.6 J/(mol K)
Rotational constants (GHz): 0.308, 0.185, 0.138

### C#Cc1nc2c(o1)N[C@@H](/C=N/O)[C@@H]1S[C@H]([P@@](C)CC=O)C[C@H]21, C14H16N3O3PS

Harmonic vibrations (cm^-1): 21, 26, 37, 58, 67, 76, 87, 106, 115, 148, 154, 168, 193, 196, 210, 228, 245, 262, 270, 312, 315, 326, 342, 358, 388, 406, 430, 461, 477, 501, 507, 555, 576, 620, 625, 635, 646, 665, 688, 690, 710, 714, 718, 770, 823, 838, 858, 866, 904, 912, 924, 934, 963, 968, 975, 984, 1018, 1041, 1053, 1056, 1117, 1152, 1165, 1186, 1191, 1193, 1206, 1210, 1229, 1265, 1280, 1282, 1287, 1298, 1321, 1328, 1351, 1366, 1378, 1420, 1428, 1447, 1451, 1471, 1481, 1494, 1502, 1559, 1695, 1710, 1757, 2182, 2933, 3022, 3032, 3032, 3053, 3056, 3072, 3074, 3108, 3121, 3122, 3125, 3152, 3462, 3548, 3839
Zero-point energy: 7.834 eV
Entropy at 298.15 K (vibrations below 60 cm^-1 counted as 60): 650.6 J/(mol K)
Rotational constants (GHz): 0.283, 0.166, 0.111

### N[C@@H]1CC[C@@H](Cl)C[C@@H]1F, C6H11ClFN

Harmonic vibrations (cm^-1): 117, 134, 191, 249, 291, 305, 360, 376, 378, 454, 550, 609, 636, 725, 794, 860, 886, 908, 940, 978, 1027, 1044, 1075, 1094, 1117, 1129, 1173, 1223, 1248, 1271, 1294, 1322, 1355, 1360, 1386, 1389, 1406, 1429, 1437, 1474, 1486, 1493, 1654, 2992, 3046, 3054, 3063, 3083, 3090, 3109, 3116, 3123, 3505, 3589
Zero-point energy: 4.674 eV
Entropy at 298.15 K (vibrations below 60 cm^-1 counted as 60): 379.3 J/(mol K)
Rotational constants (GHz): 2.125, 1.061, 0.853

### N[C@@H]1CC[C@@H](Cl)C[C@H]1F, C6H11ClFN

Harmonic vibrations (cm^-1): 95, 151, 213, 242, 253, 297, 317, 367, 379, 451, 480, 521, 575, 779, 820, 868, 885, 932, 946, 987, 1048, 1075, 1092, 1118, 1134, 1146, 1183, 1230, 1249, 1276, 1285, 1313, 1342, 1346, 1367, 1389, 1391, 1412, 1445, 1494, 1499, 1509, 1658, 2964, 3037, 3046, 3053, 3060, 3078, 3086, 3109, 3121, 3506, 3592
Zero-point energy: 4.662 eV
Entropy at 298.15 K (vibrations below 60 cm^-1 counted as 60): 384.3 J/(mol K)
Rotational constants (GHz): 2.578, 0.817, 0.647

### N[C@@H]1CC[C@H](Cl)C[C@H]1F, C6H11ClFN

Harmonic vibrations (cm^-1): 95, 143, 217, 226, 240, 266, 310, 386, 423, 428, 467, 580, 682, 779, 807, 869, 894, 898, 909, 995, 1023, 1038, 1074, 1087, 1123, 1137, 1179, 1224, 1239, 1273, 1303, 1334, 1341, 1370, 1382, 1394, 1403, 1421, 1435, 1474, 1490, 1501, 1660, 2999, 3042, 3053, 3060, 3070, 3087, 3092, 3115, 3125, 3502, 3587
Zero-point energy: 4.665 eV
Entropy at 298.15 K (vibrations below 60 cm^-1 counted as 60): 384.4 J/(mol K)
Rotational constants (GHz): 2.139, 0.929, 0.810